# Conformers, computed (gas phase, atoms numbered as in the SMILES, hydrogens last, machine-learned potential, ±0.1 kcal/mol)

## O=[N+]([O-])c1cccc(CSc2ncn[nH]2)c1

conformer,shape,relative energy (kcal/mol)
1,O1-N2-C4-C5 -2°; C7-C8-C9-S10 105°; C8-C9-S10-C11 -71°; C9-S10-C11-N12 -31°,0.00
2,O1-N2-C4-C5 2°; C7-C8-C9-S10 -108°; C8-C9-S10-C11 69°; C9-S10-C11-N12 30°,0.01
3,O1-N2-C4-C5 0°; C7-C8-C9-S10 104°; C8-C9-S10-C11 -74°; C9-S10-C11-N12 -24°,0.02
4,O1-N2-C4-C5 178°; C7-C8-C9-S10 -75°; C8-C9-S10-C11 -70°; C9-S10-C11-N12 -30°,0.20

## CC[C@H]1CCC[C@H](/C=N\c2ccc3c(c2)C[C@@H](C(=O)O)CO3)C1

conformer,shape,relative energy (kcal/mol)
1,C1-C2-C3-C4 172°; C6-C7-C8-N9 93°; C8-N9-C10-C11 -100°; C16-C17-C18-O19 -4°; C17-C18-O20-H44 -180°; C2 on C3 equatorial; C8 on C7 axial,0.00
2,C1-C2-C3-C4 -66°; C6-C7-C8-N9 -176°; C8-N9-C10-C11 116°; C16-C17-C18-O19 -3°; C17-C18-O20-H44 -179°; C2 on C3 equatorial; C8 on C7 axial,0.04
3,C1-C2-C3-C4 173°; C6-C7-C8-N9 64°; C8-N9-C10-C11 -117°; C16-C17-C18-O19 179°; C17-C18-O20-H44 179°; C2 on C3 equatorial; C8 on C7 axial,0.91
4,C1-C2-C3-C4 -62°; C6-C7-C8-N9 112°; C8-N9-C10-C11 -86°; C16-C17-C18-O19 -6°; C17-C18-O20-H44 -180°; C2 on C3 equatorial; C8 on C7 axial,0.95
5,C1-C2-C3-C4 173°; C6-C7-C8-N9 148°; C8-N9-C10-C11 -88°; C16-C17-C18-O19 -81°; C17-C18-O20-H44 -3°; C2 on C3 equatorial; C8 on C7 axial,2.05

## CC[C@H]1CCC[C@@H](/C=N/c2ccc3c(c2)C[C@H](C(=O)O)CO3)C1

conformer,shape,relative energy (kcal/mol)
1,C1-C2-C3-C4 174°; C6-C7-C8-N9 -120°; C8-N9-C10-C11 -138°; C16-C17-C18-O19 -20°; C17-C18-O20-H44 178°; C2 on C3 equatorial; C8 on C7 equatorial,0.00
2,C1-C2-C3-C4 174°; C6-C7-C8-N9 -121°; C8-N9-C10-C11 -43°; C16-C17-C18-O19 -115°; C17-C18-O20-H44 -179°; C2 on C3 equatorial; C8 on C7 equatorial,0.04
3,C1-C2-C3-C4 174°; C6-C7-C8-N9 -117°; C8-N9-C10-C11 139°; C16-C17-C18-O19 -18°; C17-C18-O20-H44 178°; C2 on C3 equatorial; C8 on C7 equatorial,0.12
4,C1-C2-C3-C4 172°; C6-C7-C8-N9 -123°; C8-N9-C10-C11 -138°; C16-C17-C18-O19 -163°; C17-C18-O20-H44 179°; C2 on C3 equatorial; C8 on C7 equatorial,1.25
5,C1-C2-C3-C4 63°; C6-C7-C8-N9 -118°; C8-N9-C10-C11 -136°; C16-C17-C18-O19 -159°; C17-C18-O20-H44 179°; C2 on C3 equatorial; C8 on C7 equatorial,1.25